Computed conformers (isolated molecules, atoms numbered as in the SMILES, hydrogens last, from a machine-learned potential, ±0.1 kcal/mol)

C(CCC1CC1)CC1CC1

conformer	shape	relative energy (kcal/mol)
1	C7-C1-C2-C3 180°; C1-C2-C3-C4 179°; C2-C3-C4-C5 -83°; C2-C1-C7-C8 -180°; C1-C7-C8-C9 83°	0.00
2	C7-C1-C2-C3 -178°; C1-C2-C3-C4 -65°; C2-C3-C4-C5 -151°; C2-C1-C7-C8 179°; C1-C7-C8-C9 83°	0.34
3	C7-C1-C2-C3 -178°; C1-C2-C3-C4 -65°; C2-C3-C4-C5 -150°; C2-C1-C7-C8 -180°; C1-C7-C8-C9 -155°	0.37
4	C7-C1-C2-C3 65°; C1-C2-C3-C4 177°; C2-C3-C4-C5 154°; C2-C1-C7-C8 62°; C1-C7-C8-C9 -164°	0.57
5	C7-C1-C2-C3 64°; C1-C2-C3-C4 175°; C2-C3-C4-C5 -154°; C2-C1-C7-C8 175°; C1-C7-C8-C9 -155°	0.64

C=CCCCCC(=O)OO

conformer	shape	relative energy (kcal/mol)
1	C1-C2-C3-C4 -123°; C2-C3-C4-C5 65°; C3-C4-C5-C6 -178°; C4-C5-C6-C7 66°; C5-C6-C7-O8 42°; hydrogen bond O10-H···O8 1.83 Å	0.00
2	C1-C2-C3-C4 -119°; C2-C3-C4-C5 -178°; C3-C4-C5-C6 180°; C4-C5-C6-C7 -66°; C5-C6-C7-O8 -42°; hydrogen bond O10-H···O8 1.84 Å	0.02
3	C1-C2-C3-C4 120°; C2-C3-C4-C5 178°; C3-C4-C5-C6 -180°; C4-C5-C6-C7 179°; C5-C6-C7-O8 -21°; hydrogen bond O10-H···O8 1.84 Å	0.51
4	C1-C2-C3-C4 -118°; C2-C3-C4-C5 66°; C3-C4-C5-C6 179°; C4-C5-C6-C7 -179°; C5-C6-C7-O8 -5°; hydrogen bond O10-H···O8 1.84 Å	0.59
5	C1-C2-C3-C4 -120°; C2-C3-C4-C5 64°; C3-C4-C5-C6 178°; C4-C5-C6-C7 58°; C5-C6-C7-O8 -121°; hydrogen bond O10-H···O8 1.83 Å	0.75

C=CCCCCCN

conformer	shape	relative energy (kcal/mol)
1	C1-C2-C3-C4 -119°; C2-C3-C4-C5 65°; C3-C4-C5-C6 179°; C4-C5-C6-C7 180°; C5-C6-C7-N8 178°	0.00
2	C1-C2-C3-C4 -120°; C2-C3-C4-C5 66°; C3-C4-C5-C6 179°; C4-C5-C6-C7 -179°; C5-C6-C7-N8 -64°	0.09
3	C1-C2-C3-C4 117°; C2-C3-C4-C5 179°; C3-C4-C5-C6 -180°; C4-C5-C6-C7 -177°; C5-C6-C7-N8 -64°	0.16
4	C1-C2-C3-C4 -120°; C2-C3-C4-C5 66°; C3-C4-C5-C6 -176°; C4-C5-C6-C7 -61°; C5-C6-C7-N8 -57°	0.42
5	C1-C2-C3-C4 122°; C2-C3-C4-C5 -60°; C3-C4-C5-C6 -58°; C4-C5-C6-C7 -56°; C5-C6-C7-N8 -57°	0.42

C=CCCCCP(=O)(O)O

conformer	shape	relative energy (kcal/mol)
1	C1-C2-C3-C4 -120°; C2-C3-C4-C5 66°; C3-C4-C5-C6 179°; C4-C5-C6-P7 179°; C5-C6-P7-O8 -58°	0.00
2	C1-C2-C3-C4 -121°; C2-C3-C4-C5 58°; C3-C4-C5-C6 60°; C4-C5-C6-P7 176°; C5-C6-P7-O8 57°	0.18
3	C1-C2-C3-C4 -122°; C2-C3-C4-C5 58°; C3-C4-C5-C6 61°; C4-C5-C6-P7 174°; C5-C6-P7-O8 179°	0.23
4	C1-C2-C3-C4 0°; C2-C3-C4-C5 180°; C3-C4-C5-C6 180°; C4-C5-C6-P7 -180°; C5-C6-P7-O8 180°	0.34
5	C1-C2-C3-C4 -113°; C2-C3-C4-C5 -63°; C3-C4-C5-C6 -177°; C4-C5-C6-P7 179°; C5-C6-P7-O8 -57°	0.47

CC(=O)CCCCC1CC1

conformer	shape	relative energy (kcal/mol)
1	C1-C2-C4-C5 179°; C2-C4-C5-C6 -179°; C4-C5-C6-C7 180°; C5-C6-C7-C8 -179°; C6-C7-C8-C9 -84°	0.00
2	C1-C2-C4-C5 -168°; C2-C4-C5-C6 72°; C4-C5-C6-C7 -176°; C5-C6-C7-C8 -63°; C6-C7-C8-C9 -80°	0.20
3	C1-C2-C4-C5 169°; C2-C4-C5-C6 -72°; C4-C5-C6-C7 176°; C5-C6-C7-C8 63°; C6-C7-C8-C9 -90°	0.26
4	C1-C2-C4-C5 170°; C2-C4-C5-C6 -72°; C4-C5-C6-C7 -179°; C5-C6-C7-C8 -63°; C6-C7-C8-C9 92°	0.28
5	C1-C2-C4-C5 -180°; C2-C4-C5-C6 -179°; C4-C5-C6-C7 177°; C5-C6-C7-C8 65°; C6-C7-C8-C9 149°	0.31

CC(=O)CCCCN=[N+]=[N-]

conformer	shape	relative energy (kcal/mol)
1	C1-C2-C4-C5 173°; C2-C4-C5-C6 -70°; C4-C5-C6-C7 179°; C5-C6-C7-N8 60°; C6-C7-N8-N9 60°	0.00
2	C1-C2-C4-C5 -174°; C2-C4-C5-C6 71°; C4-C5-C6-C7 -179°; C5-C6-C7-N8 -63°; C6-C7-N8-N9 178°	0.06
3	C1-C2-C4-C5 -169°; C2-C4-C5-C6 71°; C4-C5-C6-C7 -178°; C5-C6-C7-N8 -177°; C6-C7-N8-N9 -66°	0.40
4	C1-C2-C4-C5 170°; C2-C4-C5-C6 -72°; C4-C5-C6-C7 177°; C5-C6-C7-N8 178°; C6-C7-N8-N9 177°	0.65
5	C1-C2-C4-C5 169°; C2-C4-C5-C6 -64°; C4-C5-C6-C7 -55°; C5-C6-C7-N8 -57°; C6-C7-N8-N9 -180°	0.73